## Calculated tautomers (gas phase, 298.15 K, from a machine-learned potential, ±2 kJ/mol)

tautomer A: tautomer B, ΔH (A to B) (kJ/mol), ΔG (A to B) (kJ/mol)
- CC(O)=NCCCCCS: CC(=O)NCCCCCS, -59, -57
- C=C(O)NCCCCCS: CC(=O)NCCCCCS, -109, -114
- C=C(O)OCCCCCC(=O)O: CC(=O)OCCCCCC(=O)O, -112, -111
- C=C(O)OCCCCC=C(O)O: CC(=O)OCCCCCC(=O)O, -220, -217
- CC(=O)OCCCCC=C(O)O: CC(=O)OCCCCCC(=O)O, -97, -97
- CC(=O)OCCCCC=CO: CC(=O)OCCCCCC=O, -24, -30
- C=C(O)OCCCCCC=O: CC(=O)OCCCCCC=O, -109, -110
- C=C(O)OCCCCC=CO: CC(=O)OCCCCCC=O, -140, -148
- C=C(O)OCCCCCCc1ccccc1: CC(=O)OCCCCCCc1ccccc1, -101, -110